## Bond dissociation enthalpies, computed (isolated molecules, 298.15 K, some bonds left out, machine-learned potential, ±1.9 kJ/mol)

### CS(=O)CC(=O)NO

| bond | radicals formed | bond dissociation enthalpy (kJ/mol) |
| --- | --- | --- |
| C-S | C[S]=O + [CH2]C(=O)NO | 222 |
| C-S | [CH3] + O=[S]CC(=O)NO | 242 |
| N-O | CS(=O)CC([NH])=O + [OH] | 305 |
| C-N | CS(=O)C[C]=O + [NH]O | 349 |
| O-H | CS(=O)CC(=O)N[O] + [H] | 352 |
| N-H | CS(=O)CC(=O)[N]O + [H] | 380 |
| C-H | CS(=O)[CH]C(=O)NO + [H] | 405 |
| C-H | [CH2]S(=O)CC(=O)NO + [H] | 429 |

### N#CCC(=O)NO

| bond | radicals formed | bond dissociation enthalpy (kJ/mol) |
| --- | --- | --- |
| N-O | N#CCC([NH])=O + [OH] | 302 |
| O-H | N#CCC(=O)N[O] + [H] | 337 |
| C-N | N#CC[C]=O + [NH]O | 337 |
| N-H | N#CCC(=O)[N]O + [H] | 370 |
| C-H | N#C[CH]C(=O)NO + [H] | 382 |
| C-C | [C]#N + [CH2]C(=O)NO | 477 |

### NC(=O)CC(=O)NO

| bond | radicals formed | bond dissociation enthalpy (kJ/mol) |
| --- | --- | --- |
| N-O | [NH]C(=O)CC(N)=O + [OH] | 302 |
| O-H | NC(=O)CC(=O)N[O] + [H] | 336 |
| C-N | NC(=O)C[C]=O + [NH]O | 336 |
| C-C | N[C]=O + [CH2]C(=O)NO | 355 |
| N-H | NC(=O)CC(=O)[N]O + [H] | 365 |
| C-H | NC(=O)[CH]C(=O)NO + [H] | 388 |
| C-N | [NH2] + O=[C]CC(=O)NO | 426 |
| N-H | [NH]C(=O)CC(=O)NO + [H] | 477 |

### NCCC(=O)NO

| bond | radicals formed | bond dissociation enthalpy (kJ/mol) |
| --- | --- | --- |
| N-O | [NH]C(=O)CCN + [OH] | 302 |
| O-H | NCCC(=O)N[O] + [H] | 333 |
| C-N | NCC[C]=O + [NH]O | 336 |
| C-C | [CH2]N + [CH2]C(=O)NO | 341 |
| N-H | NCCC(=O)[N]O + [H] | 363 |
| C-N | [NH2] + [CH2]CC(=O)NO | 372 |
| C-H | N[CH]CC(=O)NO + [H] | 390 |
| C-H | NC[CH]C(=O)NO + [H] | 399 |
| N-H | [NH]CCC(=O)NO + [H] | 421 |

### O=C(CB(O)O)NO

| bond | radicals formed | bond dissociation enthalpy (kJ/mol) |
| --- | --- | --- |
| N-O | [NH]C(=O)CB(O)O + [OH] | 289 |
| O-H | [O]NC(=O)CB(O)O + [H] | 321 |
| C-N | O=[C]CB(O)O + [NH]O | 326 |
| N-H | O=C(CB(O)O)[N]O + [H] | 351 |
| C-H | O=C([CH]B(O)O)NO + [H] | 393 |
| C-B | [CH2]C(=O)NO + O[B]O | 431 |
| O-H | [O]B(O)CC(=O)NO + [H] | 478 |
| B-O | O=C(C[B]O)NO + [OH] | 642 |

### O=C(CC(F)F)NO

| bond | radicals formed | bond dissociation enthalpy (kJ/mol) |
| --- | --- | --- |
| N-O | [NH]C(=O)CC(F)F + [OH] | 297 |
| O-H | [O]NC(=O)CC(F)F + [H] | 331 |
| C-N | O=[C]CC(F)F + [NH]O | 333 |
| N-H | O=C(CC(F)F)[N]O + [H] | 360 |
| C-C | [CH2]C(=O)NO + F[CH]F | 378 |
| C-H | O=C([CH]C(F)F)NO + [H] | 420 |
| C-H | O=C(C[C](F)F)NO + [H] | 432 |
| C-F | O=C(C[CH]F)NO + [F] | 506 |

### O=C(CC1CC1)NO

| bond | radicals formed | bond dissociation enthalpy (kJ/mol) |
| --- | --- | --- |
| N-O | [NH]C(=O)CC1CC1 + [OH] | 294 |
| O-H | [O]NC(=O)CC1CC1 + [H] | 326 |
| C-N | O=[C]CC1CC1 + [NH]O | 326 |
| N-H | O=C(CC1CC1)[N]O + [H] | 355 |
| C-H | O=C([CH]C1CC1)NO + [H] | 377 |
| C-C | [CH2]C(=O)NO + [CH]1CC1 | 395 |
| C-H | O=C(C[C]1CC1)NO + [H] | 443 |
| C-H | O=C(CC1[CH]C1)NO + [H] | 454 |

### O=C(CCCO)NO

| bond | radicals formed | bond dissociation enthalpy (kJ/mol) |
| --- | --- | --- |
| N-O | [NH]C(=O)CCCO + [OH] | 301 |
| O-H | [O]NC(=O)CCCO + [H] | 332 |
| C-N | O=[C]CCCO + [NH]O | 332 |
| N-H | O=C(CCCO)[N]O + [H] | 361 |
| C-C | [CH2]C(=O)NO + [CH2]CO | 367 |
| C-C | [CH2]CC(=O)NO + [CH2]O | 371 |
| C-H | O=C(CC[CH]O)NO + [H] | 390 |
| C-H | O=C([CH]CCO)NO + [H] | 393 |
| C-O | [CH2]CCC(=O)NO + [OH] | 402 |
| C-H | O=C(C[CH]CO)NO + [H] | 415 |
| O-H | [O]CCCC(=O)NO + [H] | 443 |